## Calculated bonds broken and formed (gas phase, 298.15 K, bond dissociation enthalpies in kJ/mol, from a machine-learned potential, ±2 kJ/mol)

NCc1ccccc1 + CCl -> C + NCc1cccc(Cl)c1; broken H-C in NCc1ccccc1 470, C-Cl in CCl 350; formed H-C in C 438, C-Cl in NCc1cccc(Cl)c1 406; ΔH 820 - 844 = -24 kJ/mol